# Computed electron affinities of radicals (isolated molecules, 298.15 K, machine-learned potential, ±1.9 kJ/mol)

radical                anion                   electron affinity (kJ/mol)
[C]#CCC=CC#N           [C-]#CCC=CC#N           334.6
[C]#CCC=CC(=O)O        [C-]#CCC=CC(=O)O        312.5
C#CCC=CC([O])=O        C#CCC=CC(=O)[O-]        340.9
[C]#CCC=CC(N)=O        [C-]#CCC=CC(N)=O        331.1
C#CCC=CC([NH])=O       C#CCC=CC([NH-])=O       290.8
[C]#CCC=CC1CC1         [C-]#CCC=CC1CC1         286.5
[C]#CCC=CCl            [C-]#CCC=CCl            310.0
[C]#CCC=CN             [C-]#CCC=CN             297.5
C#CCC=C[NH]            C#CCC=C[NH-]            126.2
[C]#CCC=CN(C)C         [C-]#CCC=CN(C)C         281.0
[C]#CCC=C[N+](=O)[O-]  [C-]#CCC=C[N+](=O)[O-]  337.0